Enthalpies of isomers, calculated (isolated molecules, 298.15 K):

C8H14O (±1.7 kJ/mol):

isomer                     relative enthalpy (kJ/mol)
CC(C)[C@@H]1O[C@H]1C1CC1   37.6
CC[C@@H]1O[C@H]1C1CCC1     35.9
C=CCC[C@@H](C=C)OC         30.2
C=C([C@@H]1CO1)C(C)(C)C    21.9
C=CC[C@@H]1O[C@H]1C(C)C    14.7
C=C(C)[C@@H]1O[C@H]1C(C)C  0.0

C10H9N5O4S3 (±4 kJ/mol):

isomer                                      relative enthalpy (kJ/mol)
O=S(=O)(c1nscc1C#CN(O)c1ncsn1)[C@@H]1CNCO1  52.8
C#Cn1nncc1Sc1ccnc(S(C)(=O)=O)c1S(N)(=O)=O   0.0